**Acidities (calculated, isolated molecules, 298.15 K, from a machine-learned potential, ±2 kJ/mol)**

**NC(=O)CC#CCC=O**

ion formed          atom  deprotonation enthalpy (kJ/mol)
NC(=O)CC#C[CH-]C=O  C     1408.2
NC(=O)[CH-]C#CCC=O  C     1477.4
[NH-]C(=O)CC#CCC=O  N     1493.7

**C#CN(NC)C1(F)CC1**

ion formed           atom  deprotonation enthalpy (kJ/mol)
[C-]#CN(NC)C1(F)CC1  C     1563.6
C#CN([N-]C)C1(F)CC1  N     1579.6

**C=COCCC#N**

ion formed     atom  deprotonation enthalpy (kJ/mol)
C=COC[CH-]C#N  C     1507.8